## Electron affinities of radicals (calculated, isolated molecules, 298.15 K, ±0.02 eV)

radical: anion | electron affinity (eV)
[S]c1ncccc1CCl: [S-]c1ncccc1CCl | 2.868